**Conformers of CC(C)(S)CC=O, computed (gas phase, atoms numbered as in the SMILES, hydrogens last, ±0.1 kcal/mol)**

conformer,shape,relative energy (kcal/mol)
1,C1-C2-S4-H14 -175°; C1-C2-C5-C6 62°; C2-C5-C6-O7 0°,0.00
2,C1-C2-S4-H14 54°; C1-C2-C5-C6 175°; C2-C5-C6-O7 -121°,0.20
3,C1-C2-S4-H14 61°; C1-C2-C5-C6 -63°; C2-C5-C6-O7 0°,0.24
4,C1-C2-S4-H14 -59°; C1-C2-C5-C6 -61°; C2-C5-C6-O7 107°,0.88
5,C1-C2-S4-H14 74°; C1-C2-C5-C6 -53°; C2-C5-C6-O7 -100°,1.09